Effects of one substituent, computed (gas phase, 298.15 K, from a machine-learned potential, ±2 kJ/mol)

**Bond dissociation enthalpy**

| substituent | molecule | product | bond dissociation enthalpy (kJ/mol) |
| --- | --- | --- | --- |
| ethynyl | C#CC(N)C(=O)NCC(=O)OC | C#C[CH]C(=O)NCC(=O)OC + [NH2] | 293.7 |
| methylthio | COC(=O)CNC(=O)C(N)SC | COC(=O)CNC(=O)[CH]SC + [NH2] | 323.5 |
| cyano | COC(=O)CNC(=O)C(N)C#N | COC(=O)CNC(=O)[CH]C#N + [NH2] | 328.4 |
| dimethylamino | COC(=O)CNC(=O)C(N)N(C)C | COC(=O)CNC(=O)[CH]N(C)C + [NH2] | 330.1 |
| hydroxy | COC(=O)CNC(=O)C(N)O | COC(=O)CNC(=O)[CH]O + [NH2] | 332.5 |
| methoxy | COC(=O)CNC(=O)C(N)OC | CO[CH]C(=O)NCC(=O)OC + [NH2] | 337.2 |
| ethyl | CCC(N)C(=O)NCC(=O)OC | CC[CH]C(=O)NCC(=O)OC + [NH2] | 343.0 |
| carboxy | COC(=O)CNC(=O)C(N)C(=O)O | COC(=O)CNC(=O)[CH]C(=O)O + [NH2] | 343.1 |
| chloro | COC(=O)CNC(=O)C(N)Cl | COC(=O)CNC(=O)[CH]Cl + [NH2] | 349.2 |
| hydroxymethyl | COC(=O)CNC(=O)C(N)CO | COC(=O)CNC(=O)[CH]CO + [NH2] | 351.4 |
| H | COC(=O)CNC(=O)CN | [CH2]C(=O)NCC(=O)OC + [NH2] | 354.5 |
| methylsulfonyl | COC(=O)CNC(=O)C(N)S(C)(=O)=O | COC(=O)CNC(=O)[CH]S(C)(=O)=O + [NH2] | 371.8 |

| substituent | molecule | product | bond dissociation enthalpy (kJ/mol) |
| --- | --- | --- | --- |
| H | CC(=O)CCC=O | [CH2]C(C)=O + [CH2]C=O | 330.5 |
| cyano | CC(=O)CCC(=O)C#N | [CH2]C(C)=O + [CH2]C(=O)C#N | 332.6 |
| fluoromethyl | CC(=O)CCC(=O)CF | [CH2]C(C)=O + [CH2]C(=O)CF | 333.8 |
| 4-pyridyl | CC(=O)CCC(=O)c1ccncc1 | [CH2]C(C)=O + [CH2]C(=O)c1ccncc1 | 336.8 |
| 4-cyanophenyl | CC(=O)CCC(=O)c1ccc(C#N)cc1 | [CH2]C(C)=O + [CH2]C(=O)c1ccc(C#N)cc1 | 337.6 |
| dimethylphosphino | CC(=O)CCC(=O)P(C)C | [CH2]C(C)=O + [CH2]C(=O)P(C)C | 338.2 |
| 2-hydroxyethyl | CC(=O)CCC(=O)CCO | [CH2]C(C)=O + [CH2]C(=O)CCO | 341.8 |
| hydroxy | CC(=O)CCC(=O)O | [CH2]C(C)=O + [CH2]C(=O)O | 343.6 |
| methoxy | COC(=O)CCC(C)=O | [CH2]C(=O)OC + [CH2]C(C)=O | 344.0 |
| acetoxy | CC(=O)CCC(=O)OC(C)=O | [CH2]C(C)=O + [CH2]C(=O)OC(C)=O | 344.3 |
| amino | CC(=O)CCC(N)=O | [CH2]C(C)=O + [CH2]C(N)=O | 346.9 |
| dimethylamino | CC(=O)CCC(=O)N(C)C | [CH2]C(C)=O + [CH2]C(=O)N(C)C | 350.3 |

**Hydrogenation of the C=C bond with [H][H]**

| substituent | molecule | product | reaction enthalpy (kJ/mol) |
| --- | --- | --- | --- |
| methyl | CC1C=C1c1ccc(C#N)cc1 | CC1CC1c1ccc(C#N)cc1 | -211.6 |
| H | N#Cc1ccc(C2=CC2)cc1 | N#Cc1ccc(C2CC2)cc1 | -211.5 |
| cyclobutyl | N#Cc1ccc(C2=CC2C2CCC2)cc1 | N#Cc1ccc(C2CC2C2CCC2)cc1 | -210.3 |
| fluoromethyl | N#Cc1ccc(C2=CC2CF)cc1 | N#Cc1ccc(C2CC2CF)cc1 | -205.6 |
| 4-methylphenyl | Cc1ccc(C2C=C2c2ccc(C#N)cc2)cc1 | Cc1ccc(C2CC2c2ccc(C#N)cc2)cc1 | -203.8 |
| 4-chlorophenyl | N#Cc1ccc(C2=CC2c2ccc(Cl)cc2)cc1 | N#Cc1ccc(C2CC2c2ccc(Cl)cc2)cc1 | -202.6 |
| phenyl | N#Cc1ccc(C2=CC2c2ccccc2)cc1 | N#Cc1ccc(C2CC2c2ccccc2)cc1 | -200.3 |